## Electron affinities of radicals, computed (gas phase, 298.15 K, from a machine-learned potential, ±2 kJ/mol)

| radical | anion | electron affinity (kJ/mol) |
| --- | --- | --- |
| [CH2]C(=O)C(C)CCCN | [CH2-]C(=O)C(C)CCCN | 207.3 |
| C[C](CCCN)C(C)=O | CC(=O)[C-](C)CCCN | 140.4 |
| CC(=O)C(C)CCC[NH] | CC(=O)C(C)CCC[NH-] | 113.1 |